Calculated heats of reaction (isolated molecules, 298.15 K, machine-learned potential, ±3 kJ/mol)

{"reaction": "CCOc1nnc(O)s1 + ClCl ⇌ Oc1nnc(OCCCl)s1 + Cl", "heat_of_reaction_kj_per_mol": -109.7}
{"reaction": "CCOc1nnc(O)s1 + ClCl ⇌ CC(Cl)Oc1nnc(O)s1 + Cl", "heat_of_reaction_kj_per_mol": -125.6}